Conformers of COCC(=O)OCc1ccc(C(F)(F)F)cc1 (calculated, gas phase, atoms numbered as in the SMILES, hydrogens last, ±0.4 kJ/mol):

conformer	shape	relative energy (kJ/mol)
1	C1-O2-C3-C4 -76°; O2-C3-C4-O5 2°; C3-C4-O6-C7 -178°; C4-O6-C7-C8 84°; O6-C7-C8-C9 82°	0.0
2	C1-O2-C3-C4 74°; O2-C3-C4-O5 2°; C3-C4-O6-C7 -178°; C4-O6-C7-C8 86°; O6-C7-C8-C9 85°	0.5
3	C1-O2-C3-C4 71°; O2-C3-C4-O5 -156°; C3-C4-O6-C7 -177°; C4-O6-C7-C8 82°; O6-C7-C8-C9 -105°	2.4
4	C1-O2-C3-C4 -71°; O2-C3-C4-O5 162°; C3-C4-O6-C7 -177°; C4-O6-C7-C8 81°; O6-C7-C8-C9 75°	4.0
5	C1-O2-C3-C4 75°; O2-C3-C4-O5 -2°; C3-C4-O6-C7 -179°; C4-O6-C7-C8 180°; O6-C7-C8-C9 -85°	4.0